Calculated enthalpies of isomers (isolated molecules, 298.15 K, machine-learned potential, ±1.2 kJ/mol)

**C10H11ClF2N6OS**

{"isomer": "NCc1cnnn1/C=C\\[C@@H](F)[C@@H](Cl)Oc1nsc(F)c1N", "enthalpy_above_the_lowest_of_these_kj_per_mol": 0.0}
{"isomer": "NCc1cnnn1/C=C\\[C@@H](F)[C@H](Cl)Oc1nsc(F)c1N", "enthalpy_above_the_lowest_of_these_kj_per_mol": 2.1}
{"isomer": "NCc1cnnn1/C=C/[C@@H](F)[C@H](Cl)Oc1nsc(F)c1N", "enthalpy_above_the_lowest_of_these_kj_per_mol": 2.3}
{"isomer": "NCc1cnnn1/C=C/[C@@H](F)[C@@H](Cl)Oc1nsc(F)c1N", "enthalpy_above_the_lowest_of_these_kj_per_mol": 4.0}

**C8H17NO2Si**

{"isomer": "CC(=O)N/C=C(\\O)C[Si](C)(C)C", "enthalpy_above_the_lowest_of_these_kj_per_mol": 0.0}
{"isomer": "CC(=O)N/C=C(/O)C[Si](C)(C)C", "enthalpy_above_the_lowest_of_these_kj_per_mol": 21.6}

**C11H10N2O4S**

{"isomer": "CS[C@@H]1C(=O)NC(=O)[C@H]1c1ccc([N+](=O)[O-])cc1", "enthalpy_above_the_lowest_of_these_kj_per_mol": 0.0}
{"isomer": "CS[C@@H]1C(=O)NC(=O)[C@@H]1c1ccc([N+](=O)[O-])cc1", "enthalpy_above_the_lowest_of_these_kj_per_mol": 2.7}